**Enthalpies of isomers (computed, isolated molecules, 298.15 K)**

C5H7BO6 (±2 kJ/mol):

| isomer | enthalpy above the lowest of these (kJ/mol) |
| --- | --- |
| O=CCC(=O)OC(=O)CB(O)O | 0 |
| O=C(O)CC(=O)CC(=O)B(O)O | 5 |
| COC(=O)C(=O)CC(=O)B(O)O | 74 |

C5H12N2O3S (±0.9 kJ/mol):

| isomer | enthalpy above the lowest of these (kJ/mol) |
| --- | --- |
| CN(C)[C@H](N[S@](C)=O)C(=O)O | 0 |
| CN(C)[C@H](N[S@@](C)=O)C(=O)O | 3 |